Geometry and vibrations, computed (gas phase, Å, at the energy minimum)

C=C[C@H]1CC[C@@H](NC(C)=O)C[C@H]1C1CC1, C13H21NO

36
C13H21NO
C 0.3888 -2.1145 -3.2017
C 0.4951 -1.6072 -1.9739
C -0.6674 -1.4064 -1.0466
C -0.5019 -2.2145 0.2489
C 0.5978 -1.6627 1.1521
C 0.3494 -0.1962 1.4691
N 1.4032 0.3107 2.3292
C 1.2308 1.4190 3.0950
C 2.4485 1.8841 3.8559
O 0.1642 2.0072 3.1570
C 0.2151 0.6231 0.1893
C -0.9007 0.0769 -0.6987
C -1.1060 0.9271 -1.9235
C -1.9537 2.1603 -1.8190
C -2.4591 0.9572 -2.5723
H 1.2543 -2.2484 -3.8349
H -0.5729 -2.4070 -3.6037
H 1.4791 -1.3231 -1.6157
H -1.5595 -1.7677 -1.5658
H -1.4485 -2.1864 0.7958
H -0.3011 -3.2595 0.0090
H 1.5713 -1.7632 0.6607
H 0.6467 -2.2370 2.0787
H -0.5821 -0.1008 2.0321
H 2.3185 -0.0970 2.2644
H 2.8733 2.7439 3.3400
H 3.2126 1.1143 3.9451
H 2.1361 2.2068 4.8446
H 0.0076 1.6615 0.4493
H 1.1687 0.6053 -0.3482
H -1.8299 0.1165 -0.1150
H -0.2560 0.9838 -2.5914
H -1.6682 3.0298 -2.3908
H -2.3988 2.3742 -0.8577
H -3.2407 0.3717 -2.1087
H -2.5145 1.0184 -3.6483

Vibrational wavenumbers, cm⁻¹: 41, 51, 54, 61, 68, 80, 117, 145, 155, 241, 263, 274, 287, 329, 353, 377, 387, 401, 448, 464, 506, 528, 620, 641, 668, 707, 782, 812, 830, 852, 861, 905, 931, 938, 939, 959, 972, 982, 1009, 1012, 1023, 1046, 1051, 1059, 1071, 1076, 1106, 1120, 1136, 1150, 1165, 1196, 1203, 1208, 1227, 1251, 1256, 1283, 1290, 1317, 1323, 1331, 1337, 1350, 1372, 1383, 1392, 1402, 1416, 1439, 1469, 1474, 1478, 1491, 1494, 1496, 1507, 1519, 1546, 1688, 1742, 2986, 3014, 3022, 3024, 3038, 3052, 3054, 3076, 3082, 3093, 3132, 3137, 3137, 3142, 3148, 3157, 3158, 3223, 3231, 3237, 3645
Zero-point energy: 841.7 kJ/mol
Entropy at 298.15 K (vibrations below 60 cm^-1 counted as 60): 536.8 J/(mol K)
Rotational constants (GHz): 0.890, 0.355, 0.284

C=C[C@H]1CC[C@@H](NC(C)=O)C[C@@H]1C1CC1, C13H21NO

36
C13H21NO
C 4.0324 -0.7204 0.2885
C 2.7484 -0.6642 -0.0645
C 1.8232 0.4529 0.3194
C 1.2630 1.1708 -0.9180
C 0.2597 0.3146 -1.6849
C -0.8772 -0.1352 -0.7730
N -1.8348 -0.9679 -1.4767
C -2.8286 -0.4367 -2.2343
C -3.7351 -1.4318 -2.9173
O -2.9952 0.7667 -2.3413
C -0.3355 -0.8855 0.4356
C 0.6774 -0.0482 1.2233
C 0.0030 1.0958 1.9434
C 0.6236 1.6218 3.2044
C -0.6551 0.8282 3.2657
H 4.4835 0.0627 0.8847
H 4.6644 -1.5454 -0.0080
H 2.3401 -1.4709 -0.6644
H 2.4061 1.1719 0.9016
H 2.0873 1.4613 -1.5707
H 0.7719 2.0945 -0.6025
H -0.1576 0.8732 -2.5227
H 0.7495 -0.5724 -2.0971
H -1.4293 0.7477 -0.4473
H -1.7093 -1.9641 -1.4697
H -3.3978 -2.4608 -2.8122
H -3.7982 -1.1766 -3.9719
H -4.7318 -1.3378 -2.4910
H -1.1591 -1.1711 1.0931
H 0.1415 -1.8095 0.0909
H 1.1196 -0.6886 1.9937
H -0.4850 1.8325 1.3195
H 0.5718 2.6815 3.4011
H 1.5269 1.1382 3.5488
H -0.5965 -0.1802 3.6503
H -1.5674 1.3531 3.5033

Vibrational wavenumbers, cm⁻¹: 32, 47, 55, 63, 70, 90, 94, 153, 162, 232, 264, 283, 294, 327, 355, 377, 391, 403, 454, 457, 513, 560, 633, 645, 686, 713, 777, 816, 828, 834, 857, 909, 917, 938, 939, 948, 978, 985, 1003, 1019, 1022, 1044, 1049, 1059, 1068, 1075, 1097, 1112, 1142, 1148, 1162, 1195, 1204, 1213, 1227, 1236, 1261, 1290, 1300, 1307, 1321, 1340, 1340, 1352, 1369, 1380, 1392, 1403, 1419, 1439, 1467, 1473, 1480, 1489, 1495, 1497, 1506, 1518, 1547, 1687, 1742, 3008, 3019, 3026, 3031, 3042, 3056, 3065, 3077, 3083, 3096, 3137, 3138, 3139, 3143, 3148, 3148, 3165, 3225, 3231, 3238, 3646
Zero-point energy: 842.4 kJ/mol
Entropy at 298.15 K (vibrations below 60 cm^-1 counted as 60): 535.9 J/(mol K)
Rotational constants (GHz): 0.851, 0.356, 0.289

C=C[C@H]1CC[C@H](OC(C)=O)[C@H](C(C)=O)C1, C12H18O3

33
C12H18O3
C -4.2346 -0.0800 -1.2653
C -3.5275 0.8489 -0.6229
C -2.0462 0.8472 -0.3866
C -1.7569 0.9622 1.1131
C -0.2580 0.9720 1.3887
C 0.3643 -0.2907 0.8349
O 1.7552 -0.2828 1.2152
C 2.3764 -1.4775 1.2270
C 3.8029 -1.3328 1.6647
O 1.8419 -2.5118 0.9184
C 0.1637 -0.4161 -0.6811
C 0.9545 0.6105 -1.4857
C 2.4549 0.4519 -1.5534
O 0.4075 1.5125 -2.0836
C -1.3383 -0.3678 -0.9796
H -3.7740 -0.9538 -1.7042
H -5.3050 0.0174 -1.3740
H -4.0534 1.7047 -0.2100
H -1.6339 1.7384 -0.8670
H -2.2179 0.1166 1.6330
H -2.2175 1.8679 1.5105
H 0.2057 1.8454 0.9228
H -0.0583 1.0244 2.4591
H -0.0982 -1.1658 1.2952
H 3.8412 -0.8714 2.6489
H 4.2737 -2.3087 1.6873
H 4.3312 -0.6793 0.9727
H 0.5517 -1.3959 -0.9712
H 2.7527 -0.5951 -1.5194
H 2.8191 0.9218 -2.4625
H 2.8976 0.9536 -0.6932
H -1.4854 -0.3883 -2.0595
H -1.7891 -1.2777 -0.5723

Vibrational wavenumbers, cm⁻¹: 30, 49, 53, 73, 89, 101, 132, 145, 163, 192, 239, 267, 275, 280, 324, 356, 388, 429, 471, 489, 528, 548, 606, 636, 655, 670, 698, 762, 806, 882, 904, 922, 934, 951, 975, 988, 997, 1019, 1027, 1036, 1065, 1072, 1075, 1083, 1108, 1133, 1167, 1202, 1208, 1243, 1282, 1288, 1292, 1322, 1336, 1341, 1347, 1354, 1381, 1390, 1401, 1410, 1418, 1429, 1459, 1475, 1480, 1486, 1487, 1491, 1497, 1505, 1691, 1760, 1796, 3018, 3024, 3037, 3046, 3049, 3052, 3064, 3065, 3080, 3093, 3096, 3125, 3132, 3139, 3155, 3156, 3182, 3240
Zero-point energy: 743.6 kJ/mol
Entropy at 298.15 K (vibrations below 60 cm^-1 counted as 60): 531.0 J/(mol K)
Rotational constants (GHz): 1.063, 0.375, 0.333

C=C[C@H]1CC[C@H](OC(C)=O)[C@@H](C(C)=O)C1, C12H18O3

33
C12H18O3
C 4.2703 0.7032 1.6441
C 2.9773 0.4762 1.8689
C 1.9865 0.0826 0.8188
C 1.3757 -1.2875 1.1235
C 0.3304 -1.6798 0.0849
C -0.7539 -0.6235 0.0034
O -1.6875 -0.9324 -1.0522
C -2.6641 -1.8066 -0.7371
C -3.5867 -2.0167 -1.9007
O -2.7599 -2.3448 0.3349
C -0.1811 0.7378 -0.3326
C -1.2681 1.8011 -0.3473
C -1.1535 2.8685 -1.4008
O -2.1581 1.7949 0.4738
C 0.8770 1.1315 0.7066
H 4.6892 0.6135 0.6500
H 4.9421 0.9807 2.4431
H 2.5864 0.5723 2.8781
H 2.5071 0.0233 -0.1434
H 0.9120 -1.2561 2.1143
H 2.1645 -2.0388 1.1668
H 0.7992 -1.7743 -0.8987
H -0.1208 -2.6391 0.3348
H -1.3074 -0.5675 0.9406
H -3.0479 -2.5257 -2.6980
H -3.9262 -1.0585 -2.2864
H -4.4301 -2.6200 -1.5852
H 0.2882 0.6892 -1.3201
H -1.3308 2.4178 -2.3785
H -1.8784 3.6558 -1.2205
H -0.1431 3.2792 -1.4151
H 0.3834 1.2420 1.6770
H 1.3085 2.1018 0.4532

Vibrational wavenumbers, cm⁻¹: 28, 39, 52, 59, 71, 86, 109, 141, 155, 158, 240, 247, 265, 268, 290, 354, 410, 427, 456, 469, 502, 557, 602, 608, 615, 672, 688, 804, 845, 887, 912, 918, 937, 959, 975, 987, 1007, 1019, 1021, 1031, 1064, 1072, 1077, 1114, 1119, 1151, 1166, 1187, 1206, 1257, 1268, 1281, 1300, 1316, 1320, 1330, 1348, 1357, 1376, 1390, 1391, 1401, 1414, 1425, 1465, 1472, 1481, 1483, 1488, 1490, 1498, 1505, 1693, 1775, 1801, 3011, 3022, 3027, 3032, 3035, 3039, 3065, 3077, 3087, 3093, 3107, 3108, 3131, 3141, 3144, 3163, 3181, 3236
Zero-point energy: 742.0 kJ/mol
Entropy at 298.15 K (vibrations below 60 cm^-1 counted as 60): 543.1 J/(mol K)
Rotational constants (GHz): 0.882, 0.380, 0.293

C=C[C@H]1CC[C@@H](OC(C)=O)[C@@H](C(C)=O)C1, C12H18O3

33
C12H18O3
C -0.7202 -2.5443 -2.9385
C -1.5493 -2.3798 -1.9082
C -1.5292 -1.2465 -0.9249
C -1.3088 -1.7834 0.4932
C -1.3379 -0.6592 1.5209
C -0.3383 0.4361 1.1986
O 0.9753 -0.1474 1.3030
C 1.9635 0.6614 1.7378
C 3.2926 -0.0176 1.6324
O 1.7829 1.7864 2.1290
C -0.5384 0.9630 -0.2304
C 0.4905 2.0387 -0.5494
C 0.1912 3.4310 -0.0664
O 1.4984 1.7715 -1.1676
C -0.4941 -0.1756 -1.2436
H 0.0603 -1.8324 -3.1669
H -0.8044 -3.4069 -3.5835
H -2.3107 -3.1327 -1.7277
H -2.5234 -0.7788 -0.9442
H -2.0719 -2.5254 0.7345
H -0.3423 -2.2905 0.5289
H -1.1312 -1.0410 2.5211
H -2.3324 -0.2058 1.5441
H -0.4066 1.2485 1.9199
H 3.2184 -1.0611 1.9256
H 3.6018 0.0216 0.5882
H 4.0185 0.5080 2.2428
H -1.5273 1.4348 -0.2392
H -0.6586 3.8284 -0.6243
H -0.0776 3.4133 0.9890
H 1.0580 4.0667 -0.2137
H 0.5074 -0.6076 -1.2361
H -0.6562 0.2269 -2.2445

Vibrational wavenumbers, cm⁻¹: 49, 62, 75, 92, 100, 104, 116, 118, 147, 185, 221, 234, 262, 306, 324, 375, 405, 436, 439, 500, 550, 586, 605, 616, 639, 652, 698, 795, 842, 894, 902, 932, 937, 941, 959, 979, 990, 1018, 1026, 1039, 1050, 1062, 1071, 1094, 1100, 1141, 1172, 1182, 1214, 1228, 1275, 1282, 1293, 1312, 1326, 1335, 1358, 1373, 1386, 1388, 1393, 1406, 1411, 1422, 1458, 1466, 1481, 1482, 1486, 1488, 1491, 1503, 1690, 1767, 1795, 2974, 3020, 3035, 3040, 3042, 3052, 3062, 3084, 3093, 3100, 3102, 3118, 3134, 3142, 3156, 3167, 3180, 3241
Zero-point energy: 743.3 kJ/mol
Entropy at 298.15 K (vibrations below 60 cm^-1 counted as 60): 529.7 J/(mol K)
Rotational constants (GHz): 0.881, 0.430, 0.387

C=C[C@H]1CC[C@H](S(C)(=O)=O)[C@@H](C(N)=O)C1, C10H17NO3S

32
C10H17NO3S
C -1.6951 2.9823 -2.9679
C -1.4175 2.6178 -1.7173
C -0.5192 1.4811 -1.3413
C 0.6928 1.9745 -0.5511
C 1.5958 0.8240 -0.1247
C 0.8126 -0.1908 0.7063
S 1.9283 -1.5285 1.1793
C 1.3309 -2.0891 2.7444
O 3.2327 -0.9737 1.3995
O 1.7680 -2.5968 0.2253
C -0.3955 -0.7199 -0.0725
C -1.2361 -1.6638 0.7715
N -1.3337 -2.9347 0.3058
O -1.8042 -1.2811 1.7805
C -1.2842 0.4467 -0.5166
H -1.2690 2.4546 -3.8113
H -2.3502 3.8142 -3.1816
H -1.8589 3.1670 -0.8902
H -0.1613 1.0044 -2.2604
H 1.2615 2.6848 -1.1521
H 0.3430 2.5136 0.3354
H 1.9989 0.3231 -1.0093
H 2.4457 1.1865 0.4491
H 0.4757 0.2634 1.6427
H 1.4540 -1.2878 3.4674
H 0.2900 -2.3893 2.6708
H 1.9638 -2.9350 3.0034
H -0.0197 -1.2462 -0.9519
H -1.8073 -3.5987 0.8939
H -0.6151 -3.2777 -0.3071
H -1.7037 0.9193 0.3753
H -2.1229 0.0556 -1.0953

Vibrational wavenumbers, cm⁻¹: 43, 54, 64, 75, 105, 138, 172, 180, 195, 228, 251, 256, 286, 312, 334, 358, 385, 429, 451, 474, 498, 506, 520, 555, 592, 639, 682, 760, 762, 784, 812, 868, 902, 936, 938, 972, 976, 985, 1001, 1020, 1022, 1064, 1088, 1110, 1117, 1135, 1160, 1174, 1176, 1237, 1244, 1273, 1291, 1308, 1319, 1327, 1333, 1352, 1360, 1365, 1376, 1383, 1395, 1436, 1458, 1464, 1466, 1489, 1498, 1504, 1636, 1694, 1756, 3011, 3022, 3036, 3037, 3051, 3064, 3067, 3085, 3090, 3119, 3132, 3145, 3169, 3183, 3236, 3578, 3710
Zero-point energy: 707.3 kJ/mol
Entropy at 298.15 K (vibrations below 60 cm^-1 counted as 60): 525.3 J/(mol K)
Rotational constants (GHz): 0.868, 0.374, 0.298